## Computed conformers (gas phase, atoms numbered as in the SMILES, hydrogens last, machine-learned potential, ±0.1 kcal/mol)

### NC(=O)C[C@@H](Br)Cc1ccccc1

conformer	shape	ΔE (kcal/mol)
1	H14-N1-C2-O3 162°; N1-C2-C4-C5 107°; C2-C4-C5-Br6 -63°; C4-C5-C7-C8 67°; C5-C7-C8-C9 83°	0.00
2	H14-N1-C2-O3 0°; N1-C2-C4-C5 164°; C2-C4-C5-Br6 173°; C4-C5-C7-C8 -45°; C5-C7-C8-C9 -84°	0.40
3	H14-N1-C2-O3 -165°; N1-C2-C4-C5 -133°; C2-C4-C5-Br6 69°; C4-C5-C7-C8 65°; C5-C7-C8-C9 70°	0.57
4	H14-N1-C2-O3 -176°; N1-C2-C4-C5 160°; C2-C4-C5-Br6 169°; C4-C5-C7-C8 170°; C5-C7-C8-C9 103°	0.75
5	H14-N1-C2-O3 159°; N1-C2-C4-C5 134°; C2-C4-C5-Br6 152°; C4-C5-C7-C8 51°; C5-C7-C8-C9 -113°	1.08

### CCOc1ccc2ccc(C)c(C)c2c1

conformer	shape	ΔE (kcal/mol)
1	C1-C2-O3-C4 180°; C2-O3-C4-C5 -180°	0.00
2	C1-C2-O3-C4 80°; C2-O3-C4-C5 -179°	1.24
3	C1-C2-O3-C4 -180°; C2-O3-C4-C5 0°	1.61
4	C1-C2-O3-C4 77°; C2-O3-C4-C5 5°	2.66

### ON[C@@H]1CCCCOCC1

conformer	shape	ΔE (kcal/mol)
1	H11-O1-N2-C3 127°; O1-N2-C3-C4 -73°	0.00
2	H11-O1-N2-C3 126°; O1-N2-C3-C4 52°	1.48
3	H11-O1-N2-C3 -129°; O1-N2-C3-C4 -157°	1.57
4	H11-O1-N2-C3 123°; O1-N2-C3-C4 -177°	2.03
5	H11-O1-N2-C3 124°; O1-N2-C3-C4 -68°	2.60